Computed vibrations (isolated molecules, harmonic)

COC(=O)CC=C=Cc1cccs1, C10H10O2S:

Harmonic vibrations (cm^-1): 22, 26, 39, 48, 84, 148, 162, 186, 211, 274, 304, 355, 406, 464, 500, 532, 575, 589, 655, 674, 706, 715, 754, 766, 838, 871, 891, 911, 914, 946, 1015, 1061, 1062, 1099, 1136, 1186, 1194, 1219, 1223, 1239, 1247, 1302, 1353, 1393, 1449, 1462, 1480, 1491, 1497, 1509, 1577, 1798, 2018, 3040, 3067, 3124, 3150, 3151, 3161, 3182, 3209, 3225, 3254
Zero-point energy: 110.3 kcal/mol
Entropy at 298.15 K (vibrations below 60 cm^-1 counted as 60): 487.4 J/(mol K)
Rotational constants (GHz): 2.583, 0.219, 0.214

CCO[C@]1(N(C)C)CCC[C@H](N[C@H](Cl)CN)[C@@H]1C(=O)O, C13H26ClN3O3:

Harmonic vibrations (cm^-1): 26, 35, 41, 48, 64, 76, 91, 119, 127, 142, 162, 181, 184, 218, 237, 240, 253, 258, 269, 288, 296, 307, 323, 332, 357, 368, 380, 397, 405, 462, 483, 509, 524, 541, 559, 601, 623, 637, 668, 693, 765, 780, 825, 843, 860, 864, 888, 923, 934, 943, 955, 1001, 1004, 1038, 1066, 1076, 1078, 1082, 1098, 1115, 1121, 1137, 1146, 1162, 1164, 1182, 1191, 1192, 1207, 1216, 1226, 1256, 1265, 1277, 1283, 1296, 1302, 1318, 1336, 1339, 1358, 1369, 1372, 1382, 1392, 1399, 1400, 1410, 1428, 1447, 1452, 1474, 1487, 1493, 1497, 1498, 1501, 1504, 1509, 1516, 1516, 1535, 1538, 1546, 1651, 1787, 2963, 2978, 2982, 3017, 3026, 3028, 3044, 3051, 3057, 3074, 3080, 3082, 3083, 3088, 3094, 3107, 3116, 3124, 3130, 3131, 3145, 3161, 3512, 3566, 3602, 3751
Zero-point energy: 252.7 kcal/mol
Entropy at 298.15 K (vibrations below 60 cm^-1 counted as 60): 647.6 J/(mol K)
Rotational constants (GHz): 0.454, 0.217, 0.205

CCO[C@]1(N(C)C)CCC[C@H](N[C@@H](Cl)CN)[C@H]1C(=O)O, C13H26ClN3O3:

Harmonic vibrations (cm^-1): 23, 39, 52, 67, 76, 98, 104, 124, 146, 158, 164, 189, 202, 214, 219, 235, 256, 267, 275, 295, 310, 319, 336, 349, 364, 381, 391, 422, 437, 460, 478, 503, 514, 539, 596, 649, 673, 689, 724, 762, 767, 827, 840, 866, 876, 902, 910, 913, 936, 958, 962, 993, 998, 1027, 1042, 1071, 1073, 1086, 1105, 1119, 1133, 1139, 1151, 1156, 1157, 1177, 1186, 1195, 1206, 1220, 1231, 1247, 1270, 1293, 1300, 1311, 1311, 1323, 1329, 1335, 1363, 1380, 1389, 1392, 1399, 1401, 1405, 1421, 1426, 1454, 1480, 1484, 1489, 1493, 1494, 1497, 1504, 1506, 1511, 1519, 1526, 1528, 1539, 1542, 1658, 1812, 3012, 3018, 3033, 3040, 3043, 3045, 3050, 3058, 3073, 3075, 3085, 3088, 3098, 3100, 3100, 3103, 3106, 3116, 3123, 3127, 3132, 3145, 3153, 3503, 3558, 3595
Zero-point energy: 253.4 kcal/mol
Entropy at 298.15 K (vibrations below 60 cm^-1 counted as 60): 633.6 J/(mol K)
Rotational constants (GHz): 0.391, 0.268, 0.225

CCO[C@]1(N(C)C)CCC[C@H](N[C@@H](Cl)CN)[C@@H]1C(=O)O, C13H26ClN3O3:

Harmonic vibrations (cm^-1): 23, 37, 45, 54, 67, 82, 94, 108, 125, 137, 157, 175, 181, 198, 206, 233, 243, 259, 272, 292, 298, 310, 329, 348, 361, 384, 397, 415, 430, 439, 484, 505, 528, 538, 560, 614, 645, 694, 697, 745, 770, 807, 828, 847, 864, 870, 904, 908, 912, 940, 951, 975, 991, 1031, 1040, 1070, 1077, 1096, 1101, 1121, 1126, 1137, 1143, 1151, 1165, 1173, 1180, 1189, 1203, 1235, 1242, 1255, 1268, 1283, 1288, 1307, 1319, 1331, 1337, 1353, 1358, 1372, 1380, 1391, 1396, 1402, 1405, 1429, 1439, 1452, 1470, 1480, 1486, 1491, 1497, 1498, 1506, 1507, 1510, 1513, 1521, 1525, 1530, 1539, 1672, 1810, 2989, 2994, 3038, 3047, 3047, 3048, 3049, 3065, 3069, 3078, 3083, 3090, 3092, 3094, 3106, 3108, 3124, 3126, 3130, 3134, 3140, 3160, 3483, 3504, 3588, 3590
Zero-point energy: 253.1 kcal/mol
Entropy at 298.15 K (vibrations below 60 cm^-1 counted as 60): 648.4 J/(mol K)
Rotational constants (GHz): 0.497, 0.195, 0.179

c1ccc2cc(Cc3cncnc3)ccc2c1, C15H12N2:

Harmonic vibrations (cm^-1): 11, 22, 46, 119, 178, 189, 224, 284, 316, 396, 400, 407, 425, 480, 499, 523, 528, 614, 629, 639, 675, 736, 744, 764, 783, 783, 826, 838, 870, 888, 907, 926, 954, 970, 976, 983, 995, 998, 1013, 1039, 1063, 1130, 1146, 1159, 1171, 1183, 1194, 1198, 1225, 1239, 1255, 1278, 1290, 1333, 1383, 1394, 1396, 1422, 1447, 1468, 1474, 1487, 1507, 1550, 1606, 1623, 1632, 1647, 1682, 3038, 3084, 3155, 3160, 3160, 3168, 3174, 3178, 3187, 3193, 3193, 3206
Zero-point energy: 145.9 kcal/mol
Entropy at 298.15 K (vibrations below 60 cm^-1 counted as 60): 470.0 J/(mol K)
Rotational constants (GHz): 1.373, 0.222, 0.217